**Computed bond dissociation enthalpies of O=[N+]([O-])c1ccc(C2C=CNC=C2)cc1 (isolated molecules, 298.15 K, machine-learned potential, ±3 kJ/mol)**

bond	radicals formed	bond dissociation enthalpy (kJ/mol)
C-H	O=[N+]([O-])c1ccc([C]2C=CNC=C2)cc1 + hydrogen atom, [H]	267.3
C-N	O=[N+][O-] + [c]1ccc(C2C=CNC=C2)cc1	312.3
C-C	O=[N+]([O-])c1cc[c]cc1 + [CH]1C=CNC=C1	320.6
N-H	O=[N+]([O-])c1ccc(C2C=C[N]C=C2)cc1 + hydrogen atom, [H]	347.4
C-H	O=[N+]([O-])c1ccc(C2C=[C]NC=C2)cc1 + hydrogen atom, [H]	472.3
C-H	O=[N+]([O-])c1c[c]c(C2C=CNC=C2)cc1 + hydrogen atom, [H]	473.5
C-H	O=[N+]([O-])c1ccc(C2[C]=CNC=C2)cc1 + hydrogen atom, [H]	475.5
C-H	O=[N+]([O-])c1[c]cc(C2C=CNC=C2)cc1 + hydrogen atom, [H]	480.8